Electron affinities of radicals, computed (gas phase, 298.15 K, ±0.02 eV)

radical: anion | electron affinity (eV)
CS(=O)(=O)[C](Cl)CO: CS(=O)(=O)[C-](Cl)CO | 2.558
[O]CC(Cl)CC(=O)O: O=C(O)CC(Cl)C[O-] | 2.610
[CH2]S(=O)(=O)C(Cl)CO: [CH2-]S(=O)(=O)C(Cl)CO | 2.918
CS(=O)(=O)C(Cl)C[O]: CS(=O)(=O)C(Cl)C[O-] | 3.016
[O]C(=O)CC(Cl)CO: O=C([O-])CC(Cl)CO | 4.175